## Computed geometry and vibrations (gas phase, Å, at the energy minimum)

### CC(C)[C@@H]1[C@@H]([C@H](C)c2cncnc2N)[C@@H](Cl)N[C@@H]1Br, C13H20BrClN4

Harmonic vibrations (cm^-1): 30, 56, 65, 71, 86, 110, 132, 143, 161, 178, 189, 204, 213, 229, 244, 273, 291, 308, 318, 342, 353, 373, 400, 412, 449, 466, 493, 506, 533, 565, 570, 602, 638, 648, 664, 704, 780, 797, 818, 876, 897, 915, 941, 953, 961, 972, 982, 1011, 1030, 1042, 1058, 1071, 1096, 1104, 1124, 1142, 1152, 1162, 1181, 1202, 1212, 1240, 1255, 1263, 1267, 1290, 1304, 1312, 1325, 1341, 1349, 1352, 1376, 1383, 1402, 1407, 1411, 1420, 1428, 1442, 1478, 1492, 1495, 1501, 1504, 1510, 1520, 1531, 1616, 1626, 1662, 2987, 3014, 3028, 3036, 3048, 3049, 3079, 3100, 3107, 3120, 3134, 3144, 3144, 3152, 3155, 3167, 3188, 3564, 3664, 3675
Zero-point energy: 205.2 kcal/mol
Entropy at 298.15 K (vibrations below 60 cm^-1 counted as 60): 599.3 J/(mol K)
Rotational constants (GHz): 0.461, 0.172, 0.160

39
CC(C)[C@@H]1[C@@H]([C@H](C)c2cncnc2N)[C@@H](Cl)N[C@@H]1Br C13H20BrClN4
C -3.342 -1.570 1.599
C -2.275 -1.208 0.566
C -2.965 -0.421 -0.550
C -1.153 -0.374 1.187
C 0.247 -0.299 0.527
C 0.401 0.177 -0.923
C 0.103 -0.961 -1.908
C 1.802 0.678 -1.212
C 2.906 -0.130 -1.009
N 4.165 0.212 -1.317
C 4.289 1.413 -1.872
N 3.323 2.294 -2.114
C 2.081 1.938 -1.774
N 1.093 2.851 -2.054
C 0.994 0.500 1.594
Cl 0.733 2.321 1.342
N 0.405 0.085 2.806
C -0.725 -0.716 2.612
Br -0.259 -2.704 2.773
H -4.174 -2.074 1.109
H -2.963 -2.230 2.376
H -3.737 -0.666 2.068
H -1.852 -2.133 0.167
H -3.681 -1.053 -1.074
H -3.516 0.416 -0.116
H -2.276 -0.013 -1.285
H -1.525 0.657 1.266
H 0.671 -1.308 0.592
H -0.306 0.988 -1.097
H 0.144 -0.589 -2.931
H 0.854 -1.744 -1.808
H -0.871 -1.413 -1.744
H 2.782 -1.117 -0.575
H 5.289 1.716 -2.153
H 0.336 2.886 -1.392
H 1.470 3.757 -2.281
H 2.074 0.412 1.568
H 0.938 0.047 3.654
H -1.480 -0.623 3.383

### CS(=O)(=O)c1ccnc(-c2ccc(Cl)cc2)n1, C11H9ClN2O2S

Harmonic vibrations (cm^-1): 26, 32, 62, 71, 109, 154, 168, 192, 233, 264, 287, 296, 305, 326, 378, 415, 438, 470, 500, 512, 520, 542, 639, 652, 689, 728, 732, 784, 808, 831, 848, 859, 876, 974, 980, 984, 998, 1005, 1011, 1034, 1093, 1104, 1121, 1122, 1173, 1193, 1204, 1232, 1303, 1318, 1343, 1348, 1384, 1411, 1435, 1454, 1461, 1465, 1534, 1589, 1610, 1624, 1644, 3065, 3170, 3182, 3188, 3207, 3209, 3221, 3223, 3236
Zero-point energy: 116.7 kcal/mol
Entropy at 298.15 K (vibrations below 60 cm^-1 counted as 60): 517.4 J/(mol K)
Rotational constants (GHz): 0.984, 0.164, 0.145

26
CS(=O)(=O)c1ccnc(-c2ccc(Cl)cc2)n1 C11H9ClN2O2S
C -1.832 -0.528 3.129
S -1.153 -2.058 2.583
O 0.112 -2.248 3.222
O -2.163 -3.072 2.652
C -0.847 -1.760 0.844
C -1.252 -2.693 -0.092
C -0.916 -2.386 -1.406
N -0.269 -1.274 -1.741
C 0.063 -0.436 -0.748
C 0.772 0.808 -1.109
C 1.250 1.661 -0.113
C 1.912 2.833 -0.447
C 2.092 3.151 -1.787
Cl 2.907 4.616 -2.209
C 1.628 2.313 -2.794
C 0.971 1.141 -2.450
N -0.203 -0.641 0.549
H -2.772 -0.352 2.613
H -1.998 -0.653 4.197
H -1.113 0.261 2.936
H -1.790 -3.583 0.192
H -1.180 -3.051 -2.217
H 1.106 1.396 0.924
H 2.287 3.496 0.318
H 1.782 2.581 -3.829
H 0.605 0.476 -3.217

### CC[C@@H]1C[C@@H](OC(F)(F)F)O[C@@H]1OC, C8H13F3O3

Harmonic vibrations (cm^-1): 19, 46, 67, 82, 110, 127, 168, 180, 197, 206, 253, 291, 316, 368, 437, 446, 486, 532, 572, 602, 634, 683, 697, 779, 803, 850, 901, 943, 957, 980, 988, 1006, 1036, 1062, 1098, 1113, 1138, 1168, 1177, 1187, 1199, 1214, 1239, 1272, 1295, 1306, 1309, 1329, 1358, 1379, 1387, 1407, 1417, 1423, 1426, 1481, 1486, 1497, 1499, 1508, 1516, 1523, 3017, 3036, 3043, 3044, 3056, 3079, 3091, 3096, 3114, 3120, 3123, 3150, 3154
Zero-point energy: 136.2 kcal/mol
Entropy at 298.15 K (vibrations below 60 cm^-1 counted as 60): 497.9 J/(mol K)
Rotational constants (GHz): 1.262, 0.368, 0.324

27
CC[C@@H]1C[C@@H](OC(F)(F)F)O[C@@H]1OC C8H13F3O3
C -2.798 -0.022 -1.533
C -2.129 0.789 -0.431
C -0.945 0.067 0.188
C -0.217 0.834 1.290
C 1.094 0.083 1.365
O 0.886 -1.015 2.276
C 1.989 -1.575 2.792
F 1.615 -2.564 3.587
F 2.814 -2.066 1.868
F 2.706 -0.707 3.520
O 1.353 -0.404 0.082
C 0.213 -0.220 -0.759
O 0.398 0.872 -1.600
C 1.440 0.669 -2.539
H -3.116 -0.997 -1.161
H -3.677 0.490 -1.919
H -2.114 -0.184 -2.366
H -2.852 0.999 0.360
H -1.795 1.748 -0.825
H -1.272 -0.895 0.590
H -0.733 0.836 2.245
H -0.032 1.859 0.971
H 1.950 0.656 1.711
H 0.114 -1.135 -1.347
H 1.235 -0.209 -3.157
H 1.472 1.553 -3.169
H 2.399 0.538 -2.039